Molecules relaxed and distorted: calculated positions (Å); atoms in the order of the SMILES, hydrogens last

C[S@](=O)[C@@H]1CC[C@@H](Cl)C1=O:

199 meV higher:
Positions:
C1 0.574 2.650 -0.714
S2 -0.212 1.719 0.591
O3 0.893 1.314 1.553
C4 -0.684 0.280 -0.347
C5 -1.388 -0.746 0.589
C6 -0.235 -1.623 1.116
C7 0.690 -1.789 -0.048
Cl8 0.105 -3.069 -1.227
C9 0.600 -0.486 -0.837
O10 1.333 -0.086 -1.696
H11 0.913 3.597 -0.197
H12 -0.180 2.918 -1.470
H13 1.381 2.094 -1.110
H14 -1.279 0.597 -1.211
H15 -2.102 -1.313 0.002
H16 -1.955 -0.242 1.380
H17 -0.582 -2.598 1.547
H18 0.297 -1.102 1.905
H19 1.741 -2.058 0.202

Relaxed:
Positions:
C1 0.584 2.669 -0.687
S2 -0.209 1.725 0.611
O3 0.856 1.304 1.556
C4 -0.672 0.246 -0.361
C5 -1.374 -0.745 0.574
C6 -0.239 -1.625 1.115
C7 0.693 -1.800 -0.067
Cl8 0.090 -3.076 -1.177
C9 0.576 -0.490 -0.846
O10 1.336 -0.113 -1.698
H11 0.939 3.579 -0.208
H12 -0.154 2.913 -1.451
H13 1.409 2.102 -1.108
H14 -1.272 0.602 -1.195
H15 -2.080 -1.346 -0.001
H16 -1.924 -0.246 1.369
H17 -0.584 -2.575 1.513
H18 0.303 -1.083 1.890
H19 1.724 -2.040 0.168

C=COCC(=C)OC(C)=O:

Relaxed:
Positions:
C1 1.422 -2.278 -0.359
C2 0.269 -2.852 -0.022
O3 -0.956 -2.264 0.091
C4 -1.052 -0.919 -0.317
C5 -0.629 0.052 0.745
C6 -0.262 -0.229 1.985
O7 -0.765 1.388 0.346
C8 0.191 1.868 -0.492
C9 -0.083 3.300 -0.830
O10 1.117 1.212 -0.883
H11 2.298 -2.905 -0.413
H12 1.530 -1.223 -0.561
H13 0.188 -3.905 0.209
H14 -0.469 -0.748 -1.225
H15 -2.104 -0.745 -0.544
H16 -0.215 -1.257 2.307
H17 -0.007 0.559 2.674
H18 -0.059 3.898 0.079
H19 0.664 3.654 -1.530
H20 -1.079 3.393 -1.259

470 meV higher:
Positions:
C1 1.455 -2.292 -0.396
C2 0.259 -2.870 -0.009
O3 -0.932 -2.234 0.094
C4 -1.055 -0.920 -0.298
C5 -0.671 0.066 0.763
C6 -0.229 -0.248 2.021
O7 -0.766 1.377 0.373
C8 0.171 1.885 -0.506
C9 -0.073 3.323 -0.848
O10 1.113 1.184 -0.893
H11 2.289 -2.886 -0.433
H12 1.547 -1.184 -0.575
H13 0.178 -3.887 0.199
H14 -0.460 -0.774 -1.242
H15 -2.084 -0.741 -0.567
H16 -0.230 -1.266 2.302
H17 0.004 0.580 2.689
H18 -0.091 3.896 0.079
H19 0.705 3.640 -1.536
H20 -1.075 3.387 -1.237

COC(=O)[C@@H]1C=C[C@@H](OC(F)(F)F)C=C1:

8031 meV higher:
Positions:
C1 -1.303 3.708 -2.074
O2 -1.065 2.624 -1.025
C3 -1.137 1.263 -1.409
O4 -1.007 1.189 -2.495
C5 -1.187 0.483 -0.353
C6 -0.124 0.813 0.710
C7 0.941 0.077 1.210
C8 1.079 -1.342 0.632
O9 0.891 -2.460 1.766
C10 1.873 -2.877 2.301
F11 2.790 -1.867 2.572
F12 2.572 -3.582 1.330
F13 1.663 -3.716 3.186
C14 -0.091 -1.845 -0.532
C15 -0.883 -0.975 -0.920
H16 -2.253 3.466 -2.683
H17 -1.454 4.654 -1.289
H18 -0.182 3.627 -2.628
H19 -2.247 0.447 0.153
H20 -0.315 1.908 1.187
H21 1.431 0.332 1.922
H22 1.989 -1.444 0.252
H23 0.131 -2.689 -0.742
H24 -1.586 -1.302 -1.633

Relaxed:
Positions:
C1 -1.334 3.671 -2.002
O2 -1.332 2.657 -0.987
C3 -1.121 1.415 -1.444
O4 -0.953 1.147 -2.605
C5 -1.150 0.406 -0.307
C6 -0.180 0.777 0.777
C7 0.766 -0.048 1.220
C8 0.969 -1.424 0.680
O9 0.818 -2.385 1.773
C10 1.956 -2.880 2.260
F11 2.798 -1.924 2.686
F12 2.638 -3.598 1.356
F13 1.673 -3.667 3.282
C14 -0.013 -1.806 -0.374
C15 -0.953 -0.982 -0.828
H16 -2.132 3.485 -2.715
H17 -1.497 4.605 -1.478
H18 -0.382 3.680 -2.524
H19 -2.161 0.488 0.112
H20 -0.283 1.765 1.202
H21 1.431 0.262 2.014
H22 1.984 -1.533 0.293
H23 0.079 -2.808 -0.774
H24 -1.618 -1.302 -1.617

CO[C@H](O)C[SiH3]:

333 meV higher:
Positions:
C1 0.427 0.157 2.230
O2 -0.346 0.121 1.101
C3 0.543 0.548 -0.087
O4 0.970 1.881 0.032
C5 -0.260 0.284 -1.342
Si6 -0.907 -1.478 -1.411
H7 -0.277 -0.184 2.982
H8 0.784 1.155 2.484
H9 1.277 -0.528 2.192
H10 1.469 -0.035 -0.079
H11 0.198 2.442 -0.075
H12 0.362 0.495 -2.211
H13 -1.108 0.975 -1.369
H14 -1.263 -1.811 -2.806
H15 0.152 -2.406 -0.964
H16 -2.102 -1.654 -0.570

Relaxed:
Positions:
C1 0.427 0.157 2.230
O2 -0.265 0.160 0.994
C3 0.543 0.548 -0.087
O4 0.970 1.881 0.032
C5 -0.260 0.284 -1.342
Si6 -0.907 -1.478 -1.411
H7 -0.277 -0.184 2.982
H8 0.784 1.155 2.484
H9 1.277 -0.528 2.192
H10 1.469 -0.035 -0.079
H11 0.198 2.442 -0.075
H12 0.362 0.495 -2.211
H13 -1.108 0.975 -1.369
H14 -1.263 -1.811 -2.806
H15 0.152 -2.406 -0.964
H16 -2.102 -1.654 -0.570